Calculated positions (Å) and forces (meV/Å, ±9), one bond to hydrogen stretched or pressed. Atoms in the order of the SMILES, hydrogens last

molecule                     bond    relaxed length (Å)  length (Å)  force on H, away from its neighbour (meV/Å)  energy above the relaxed shape (meV)
CO[C@@H]1CC[C@H](CC(C)=O)C1  C7–H21  1.096               1.425       -4281                                        963

CO[C@@H]1CC[C@H](CC(C)=O)C1:

atom x y z Fx Fy Fz
C1 -1.490 -2.171 1.488 38 -27 -35
O2 -1.204 -0.809 1.689 20 34 -1
C3 0.183 -0.562 1.904 -24 -17 22
C4 0.304 0.869 2.395 10 18 4
C5 0.063 1.681 1.123 3 -6 35
C6 0.760 0.875 0.005 -43 373 -97
C7 -0.048 0.883 -1.278 -645 3112 -829
C8 0.649 0.240 -2.457 -115 375 -159
C9 -0.147 0.149 -3.734 -10 -8 -34
O10 1.784 -0.179 -2.384 0 -3 90
C11 0.961 -0.546 0.588 -84 -55 -50
H12 -0.995 -2.570 0.596 -17 7 28
H13 -2.565 -2.259 1.360 -19 -2 1
H14 -1.181 -2.768 2.351 -2 -10 5
H15 0.570 -1.298 2.617 -2 5 -14
H16 -0.397 1.089 3.198 4 -11 -11
H17 1.320 1.029 2.763 -8 -5 7
H18 -1.010 1.729 0.932 10 2 -13
H19 0.436 2.702 1.191 0 -15 -15
H20 1.737 1.307 -0.209 -11 -12 -5
H21 -0.379 2.215 -1.662 971 -4018 1113
H22 -1.006 0.375 -1.124 -94 307 -70
H23 0.472 -0.257 -4.529 -12 -7 21
H24 -0.521 1.134 -4.017 16 -35 18
H25 -1.015 -0.492 -3.581 -4 -6 -2
H26 2.016 -0.733 0.782 8 15 -23
H27 0.626 -1.325 -0.096 5 -12 13